Computed deprotonation enthalpies (isolated molecules, 298.15 K, from a machine-learned potential, ±0.02 eV)

NCc1ccccc1-c1ccccc1:

| ion formed | atom | deprotonation enthalpy (eV) |
| --- | --- | --- |
| [NH-]Cc1ccccc1-c1ccccc1 | N | 16.690 |

C=CC(C#CC)OC=COC(C)=O:

| ion formed | atom | deprotonation enthalpy (eV) |
| --- | --- | --- |
| C=CC(C#CC)OC=COC([CH2-])=O | C | 15.728 |

C=C(C)COC=CCCO:

| ion formed | atom | deprotonation enthalpy (eV) |
| --- | --- | --- |
| C=C(C)COC=CCC[O-] | O | 16.171 |

CC(=O)Nc1oc(O)cc1S:

| ion formed | atom | deprotonation enthalpy (eV) |
| --- | --- | --- |
| CC(=O)Nc1oc([O-])cc1S | O | 14.143 |
| CC(=O)Nc1oc(O)cc1[S-] | S | 14.372 |
| CC(=O)[N-]c1oc(O)cc1S | N | 14.650 |

O=C(O)c1cncc(Cl)c1:

| ion formed | atom | deprotonation enthalpy (eV) |
| --- | --- | --- |
| O=C([O-])c1cncc(Cl)c1 | O | 14.336 |

N#Cc1ccc(CN)[nH]1:

| ion formed | atom | deprotonation enthalpy (eV) |
| --- | --- | --- |
| N#Cc1ccc(CN)[n-]1 | N | 14.626 |

O=P(O)(O)OP(=O)(O)OCC(F)F:

| ion formed | atom | deprotonation enthalpy (eV) |
| --- | --- | --- |
| O=P([O-])(O)OP(=O)(O)OCC(F)F | O | 13.201 |
| O=P(O)(O)OP(=O)([O-])OCC(F)F | O | 13.323 |